**Computed conformers (isolated molecules, atoms numbered as in the SMILES, hydrogens last, machine-learned potential, ±0.1 kcal/mol)**

**N[C@H]1C[C@H](C(F)(F)F)SCN1C(=O)Nc1cc[nH]c1C(=O)O**

{"conformer": "1", "shape": "H23-N1-C2-C3 173°; C3-C4-C5-F6 53°; C10-N11-C12-O13 143°; N11-C12-N14-C15 177°; C12-N14-C15-C16 3°; hydrogen bond N1-H···O13 2.12 Å; hydrogen bond N14-H···O21 2.04 Å", "energy_above_the_lowest_kcal_per_mol": 0.00}
{"conformer": "2", "shape": "H23-N1-C2-C3 154°; C3-C4-C5-F6 57°; C10-N11-C12-O13 -6°; N11-C12-N14-C15 -178°; C12-N14-C15-C16 -14°; hydrogen bond N14-H···O21 2.01 Å", "energy_above_the_lowest_kcal_per_mol": 0.05}
{"conformer": "3", "shape": "H23-N1-C2-C3 38°; C3-C4-C5-F6 -68°; C10-N11-C12-O13 -21°; N11-C12-N14-C15 178°; C12-N14-C15-C16 -1°; hydrogen bond N14-H···N1 1.90 Å; hydrogen bond N14-H···O21 2.27 Å", "energy_above_the_lowest_kcal_per_mol": 0.56}
{"conformer": "4", "shape": "H23-N1-C2-C3 64°; C3-C4-C5-F6 56°; C10-N11-C12-O13 -13°; N11-C12-N14-C15 173°; C12-N14-C15-C16 -3°; hydrogen bond N14-H···N1 2.12 Å; hydrogen bond N14-H···O21 2.20 Å", "energy_above_the_lowest_kcal_per_mol": 0.59}
{"conformer": "5", "shape": "H23-N1-C2-C3 -64°; C3-C4-C5-F6 -62°; C10-N11-C12-O13 -13°; N11-C12-N14-C15 174°; C12-N14-C15-C16 -9°; hydrogen bond N14-H···N1 2.13 Å", "energy_above_the_lowest_kcal_per_mol": 1.77}

**N[C@H]1C[C@@H](C(F)(F)F)SCN1C(=O)Nc1cc[nH]c1C(=O)O**

{"conformer": "1", "shape": "H23-N1-C2-C3 -68°; C3-C4-C5-F6 60°; C10-N11-C12-O13 141°; N11-C12-N14-C15 176°; C12-N14-C15-C16 2°; hydrogen bond N1-H···O13 2.12 Å; hydrogen bond N14-H···O21 2.04 Å", "energy_above_the_lowest_kcal_per_mol": 0.00}
{"conformer": "2", "shape": "H23-N1-C2-C3 162°; C3-C4-C5-F6 -59°; C10-N11-C12-O13 -21°; N11-C12-N14-C15 179°; C12-N14-C15-C16 1°; hydrogen bond N14-H···N1 1.90 Å; hydrogen bond N14-H···O21 2.26 Å", "energy_above_the_lowest_kcal_per_mol": 0.54}
{"conformer": "3", "shape": "H23-N1-C2-C3 -59°; C3-C4-C5-F6 62°; C10-N11-C12-O13 10°; N11-C12-N14-C15 179°; C12-N14-C15-C16 -4°; hydrogen bond N14-H···N1 2.03 Å", "energy_above_the_lowest_kcal_per_mol": 0.55}
{"conformer": "4", "shape": "H23-N1-C2-C3 -179°; C3-C4-C5-F6 55°; C10-N11-C12-O13 4°; N11-C12-N14-C15 -179°; C12-N14-C15-C16 -4°; hydrogen bond N14-H···O21 2.03 Å", "energy_above_the_lowest_kcal_per_mol": 1.57}

**CS(=O)(=O)[C@H]1CCC[C@@H]2C[C@H](C=O)S[C@@H]2C1**

{"conformer": "1", "shape": "C1-S2-C5-C6 -178°; C10-C11-C12-O13 125°", "energy_above_the_lowest_kcal_per_mol": 0.00}
{"conformer": "2", "shape": "C1-S2-C5-C6 75°; C10-C11-C12-O13 125°", "energy_above_the_lowest_kcal_per_mol": 0.03}
{"conformer": "3", "shape": "C1-S2-C5-C6 170°; C10-C11-C12-O13 126°", "energy_above_the_lowest_kcal_per_mol": 0.03}
{"conformer": "4", "shape": "C1-S2-C5-C6 167°; C10-C11-C12-O13 0°", "energy_above_the_lowest_kcal_per_mol": 1.05}
{"conformer": "5", "shape": "C1-S2-C5-C6 75°; C10-C11-C12-O13 2°", "energy_above_the_lowest_kcal_per_mol": 1.09}

**CCCC(=C=O)c1ccc(C)cc1**

{"conformer": "1", "shape": "C1-C2-C3-C4 65°; C2-C3-C4-C5 -109°; C3-C4-C7-C8 11°", "energy_above_the_lowest_kcal_per_mol": 0.00}
{"conformer": "2", "shape": "C1-C2-C3-C4 62°; C2-C3-C4-C5 -113°; C3-C4-C7-C8 -164°", "energy_above_the_lowest_kcal_per_mol": 0.06}
{"conformer": "3", "shape": "C1-C2-C3-C4 -176°; C2-C3-C4-C5 -110°; C3-C4-C7-C8 -168°", "energy_above_the_lowest_kcal_per_mol": 0.16}
{"conformer": "4", "shape": "C1-C2-C3-C4 -175°; C2-C3-C4-C5 -108°; C3-C4-C7-C8 -170°", "energy_above_the_lowest_kcal_per_mol": 0.19}